**Geometry and vibrations (computed, gas phase, Å, at the energy minimum)**

OCCc1nccnc1NC[C@H]1CCC[C@H]2CC[C@H]21, C15H23N3O

Harmonic vibrations (cm^-1): 22, 23, 36, 57, 92, 102, 116, 141, 166, 186, 235, 261, 276, 292, 319, 343, 350, 357, 394, 428, 437, 471, 498, 525, 545, 585, 595, 618, 631, 648, 752, 775, 797, 803, 823, 850, 852, 898, 904, 914, 920, 938, 959, 966, 972, 985, 1000, 1018, 1047, 1055, 1076, 1078, 1084, 1105, 1112, 1120, 1139, 1148, 1162, 1188, 1193, 1217, 1223, 1229, 1253, 1264, 1269, 1274, 1280, 1285, 1297, 1312, 1322, 1333, 1347, 1360, 1365, 1378, 1392, 1392, 1394, 1398, 1408, 1422, 1427, 1476, 1484, 1490, 1491, 1495, 1502, 1504, 1511, 1527, 1547, 1596, 1626, 3003, 3016, 3021, 3023, 3026, 3035, 3037, 3051, 3054, 3056, 3064, 3067, 3076, 3080, 3091, 3102, 3111, 3114, 3121, 3179, 3204, 3642, 3843
Zero-point energy: 972 kJ/mol
Entropy at 298.15 K (vibrations below 60 cm^-1 counted as 60): 564.7 J/(mol K)
Rotational constants (GHz): 0.565, 0.220, 0.179

42
OCCc1nccnc1NC[C@H]1CCC[C@H]2CC[C@H]21 C15H23N3O
C 0.494 0.353 -3.530
H 2.937 2.608 -0.862
C 2.625 1.469 -2.670
H -2.200 -2.879 1.658
C -0.874 -0.192 1.941
H -3.629 -2.516 2.620
H 1.446 -1.718 0.128
H 3.489 0.598 0.557
H 0.674 2.392 -2.572
C -0.735 1.267 3.675
N -2.888 0.556 2.982
H -0.399 0.739 -1.151
H -2.600 1.872 4.558
C 0.603 -0.700 -2.402
H 1.187 1.287 0.492
C -2.107 1.278 3.803
H 2.896 2.264 -3.366
N -0.261 -0.998 1.021
N -0.105 0.541 2.741
H -0.547 0.575 -3.757
H -0.848 -1.354 0.288
O -3.925 -3.286 0.711
C -2.294 -0.175 2.055
C 3.289 1.676 -1.313
C 2.958 0.507 -0.393
H -0.199 -1.431 -2.311
H 1.556 -1.229 -2.439
H -4.845 -3.015 0.726
H 3.305 -0.421 -0.860
C 1.145 -0.834 0.693
H 1.710 -0.821 1.623
H -0.109 1.859 4.329
C -3.163 -1.008 1.160
H -2.821 -0.972 0.122
H 1.033 0.164 -4.458
C -3.206 -2.465 1.614
C 1.104 1.390 -2.559
H 3.011 0.538 -3.097
H -4.168 -0.586 1.189
C 1.459 0.421 -0.119
C 0.634 0.478 -1.395
H 4.369 1.767 -1.435

N#CCCCCN[N+](=O)[O-], C5H9N3O2

Harmonic vibrations (cm^-1): 47, 60, 84, 119, 168, 191, 261, 325, 368, 380, 488, 555, 578, 615, 734, 779, 797, 802, 872, 913, 960, 988, 1046, 1098, 1115, 1163, 1204, 1252, 1292, 1326, 1361, 1367, 1394, 1406, 1418, 1447, 1478, 1490, 1498, 1500, 1644, 2292, 3041, 3051, 3062, 3085, 3101, 3108, 3112, 3136, 3580
Zero-point energy: 402 kJ/mol
Entropy at 298.15 K (vibrations below 60 cm^-1 counted as 60): 419.4 J/(mol K)
Rotational constants (GHz): 2.079, 0.918, 0.770

19
N#CCCCCN[N+](=O)[O-] C5H9N3O2
H -1.255 0.661 -1.125
C 0.734 -1.178 0.027
C -1.695 -1.371 0.518
C -0.535 -2.037 -0.073
H 1.779 0.459 -0.857
H -0.046 1.874 -1.506
H -0.396 -2.979 0.455
H 0.837 -0.812 1.050
H 1.585 -1.833 -0.152
N 0.578 2.166 1.130
N -2.567 -0.790 1.009
O 0.501 2.257 2.345
C 0.807 -0.021 -0.964
H 0.759 -0.411 -1.984
C -0.279 1.048 -0.839
O 1.492 2.576 0.429
H -0.762 -2.275 -1.113
N -0.483 1.586 0.495
H -1.055 1.081 1.156

F[C@H]1CCC[C@H](S)CNC1, C7H14FNS

Harmonic vibrations (cm^-1): 41, 75, 170, 202, 217, 264, 296, 327, 353, 369, 397, 428, 453, 525, 599, 656, 685, 777, 848, 865, 879, 903, 947, 1001, 1011, 1029, 1059, 1084, 1139, 1145, 1160, 1191, 1223, 1246, 1261, 1294, 1312, 1325, 1346, 1352, 1365, 1392, 1401, 1406, 1424, 1431, 1475, 1484, 1492, 1496, 1502, 1510, 2689, 2990, 2996, 3008, 3031, 3043, 3047, 3055, 3076, 3079, 3082, 3089, 3093, 3605
Zero-point energy: 549 kJ/mol
Entropy at 298.15 K (vibrations below 60 cm^-1 counted as 60): 416.1 J/(mol K)
Rotational constants (GHz): 1.918, 0.715, 0.614

24
F[C@H]1CCC[C@H](S)CNC1 C7H14FNS
H -0.664 -1.349 -2.443
C 0.909 -0.408 1.642
H -2.072 0.289 -1.172
C -1.080 0.499 -1.578
H 0.492 1.918 -1.306
H -0.683 2.290 1.074
H -1.353 -0.040 2.163
H -1.135 2.537 -1.037
C -0.480 1.687 -0.853
C -0.282 -1.640 -0.349
H 1.208 1.681 1.915
H 1.671 1.094 0.319
H -1.206 -1.473 0.208
C 0.906 1.022 1.100
N -0.382 1.467 0.581
F -1.261 0.915 -2.903
C 0.920 -1.517 0.590
H 1.026 -2.458 1.131
C -0.255 -0.770 -1.615
H 0.773 -0.521 -1.893
H 1.829 -1.400 -0.011
S -0.394 -0.627 2.892
H 1.831 -0.516 2.219
H -0.317 -2.679 -0.675

c1ccc2nc3[nH]ncc3cc2c1, C10H7N3

Harmonic vibrations (cm^-1): 107, 146, 267, 278, 316, 396, 428, 438, 443, 479, 560, 581, 618, 662, 749, 750, 765, 783, 797, 851, 855, 872, 925, 925, 936, 977, 999, 1030, 1100, 1137, 1161, 1178, 1228, 1267, 1296, 1314, 1338, 1375, 1407, 1435, 1452, 1499, 1530, 1546, 1622, 1668, 1672, 3176, 3184, 3190, 3205, 3213, 3254, 3695
Zero-point energy: 401 kJ/mol
Entropy at 298.15 K (vibrations below 60 cm^-1 counted as 60): 381.5 J/(mol K)
Rotational constants (GHz): 2.562, 0.572, 0.467

20
c1ccc2nc3[nH]ncc3cc2c1 C10H7N3
C 0.539 0.787 -0.183
H -0.477 -3.765 1.651
H 0.029 3.740 -1.797
C -1.738 0.939 -1.105
C 0.205 -2.945 1.504
H -1.995 -1.528 -0.010
C -0.007 -1.708 0.819
N 1.543 0.172 0.487
N 1.422 -3.010 1.995
H -2.711 0.490 -1.252
H -2.215 2.729 -2.145
C -0.755 0.204 -0.384
C -1.461 2.181 -1.599
C 0.791 2.082 -0.713
C -1.022 -1.075 0.133
H 1.772 2.504 -0.553
H 2.987 -1.686 1.944
C 1.232 -1.019 0.949
C -0.179 2.757 -1.400
N 2.041 -1.850 1.658

C=CO[C@H](/C=C\CF)Cc1ccccc1, C13H15FO

Harmonic vibrations (cm^-1): 40, 46, 60, 71, 82, 109, 152, 168, 188, 230, 284, 316, 356, 380, 412, 420, 484, 536, 585, 597, 629, 659, 711, 713, 738, 770, 830, 840, 861, 881, 931, 969, 983, 989, 990, 998, 1007, 1010, 1019, 1043, 1050, 1053, 1085, 1113, 1138, 1173, 1196, 1200, 1229, 1239, 1255, 1277, 1318, 1331, 1345, 1352, 1362, 1374, 1397, 1445, 1451, 1488, 1496, 1508, 1534, 1632, 1654, 1678, 1716, 3026, 3053, 3057, 3107, 3112, 3155, 3165, 3176, 3177, 3180, 3188, 3196, 3207, 3208, 3275
Zero-point energy: 655 kJ/mol
Entropy at 298.15 K (vibrations below 60 cm^-1 counted as 60): 507.8 J/(mol K)
Rotational constants (GHz): 0.853, 0.418, 0.335

30
C=CO[C@H](/C=C\CF)Cc1ccccc1 C13H15FO
C 3.382 1.290 0.654
C 1.222 0.497 -0.945
C -3.036 -2.378 0.038
C 0.036 0.045 -1.749
H -0.389 0.876 -2.313
C -2.910 -1.989 -1.231
C -1.713 0.477 0.006
C 2.157 -0.437 -0.495
O -2.010 -1.121 -1.759
C -1.058 -0.556 -0.861
H 3.945 -0.782 0.638
C 1.388 1.834 -0.587
H 0.056 -0.770 1.642
H -2.426 -2.004 0.845
H -2.517 1.017 -0.480
C 3.229 -0.047 0.300
H 0.332 -0.724 -2.463
F -0.726 -0.037 3.345
H 2.044 -1.477 -0.774
H -3.805 -3.096 0.273
C -1.366 0.806 1.250
H 0.670 2.568 -0.928
C -0.271 0.186 2.048
H -3.558 -2.366 -2.009
C 2.461 2.230 0.206
H 0.594 0.847 2.115
H -0.621 -1.360 -0.260
H -1.900 1.603 1.754
H 2.576 3.271 0.472
H 4.216 1.597 1.270

C=CC(=O)OCc1ccc(C(F)(F)F)cc1, C11H9F3O2

Harmonic vibrations (cm^-1): 6, 22, 36, 74, 76, 114, 155, 194, 221, 257, 304, 336, 380, 407, 414, 422, 488, 521, 553, 584, 601, 645, 648, 671, 750, 779, 825, 834, 857, 859, 877, 979, 992, 995, 1007, 1012, 1022, 1040, 1086, 1090, 1131, 1178, 1206, 1207, 1216, 1246, 1291, 1327, 1339, 1357, 1358, 1405, 1447, 1452, 1498, 1561, 1632, 1671, 1683, 1781, 3090, 3151, 3160, 3184, 3200, 3211, 3214, 3215, 3261
Zero-point energy: 477 kJ/mol
Entropy at 298.15 K (vibrations below 60 cm^-1 counted as 60): 506.7 J/(mol K)
Rotational constants (GHz): 1.215, 0.219, 0.210

25
C=CC(=O)OCc1ccc(C(F)(F)F)cc1 C11H9F3O2
F -4.400 0.212 -1.149
O 1.504 1.295 1.968
H 1.496 -1.062 1.948
C 2.230 1.132 1.019
C 0.168 -1.059 0.260
H -1.469 -1.892 -2.598
C 3.089 2.169 0.404
H -2.979 0.028 0.918
C -1.305 -1.501 -1.605
F -3.703 -0.941 -2.831
O 2.367 -0.041 0.371
H 3.722 4.175 0.462
C -2.356 -0.926 -0.900
C 1.541 -1.116 0.863
C -3.732 -0.894 -1.496
H 0.774 -2.012 -1.565
H -0.722 -0.075 1.940
H 2.492 3.655 1.753
C -0.048 -1.566 -1.021
H 3.683 1.874 -0.448
H 2.063 -2.018 0.557
F -4.471 -1.936 -1.086
C 3.105 3.405 0.899
C -0.894 -0.485 0.956
C -2.156 -0.420 0.380